Calculated enthalpies of isomers (gas phase, 298.15 K)

C9H4ClF3O2 (±0.03 eV):

isomer                          ΔH relative to the lowest isomer listed (eV)
O=C(Cl)C(=O)c1ccc(C(F)(F)F)cc1  0.000
O=C(C(=O)C(F)(F)F)c1ccc(Cl)cc1  0.551

C5H11NO3S (±0.009 eV):

isomer                       ΔH relative to the lowest isomer listed (eV)
CS(=O)(=O)[C@@H]1C[N@@]1CCO  0.000
CS(=O)(=O)[C@@H]1C[N@]1CCO   0.107

C5H9FO2 (±0.016 eV):

isomer                  ΔH relative to the lowest isomer listed (eV)
CC(C)(F)CC(=O)O         0.000
C[C@@H](F)CCC(=O)O      0.125
O[C@@H]1CCC[C@@H](F)O1  0.754
C=CCCC(O)(O)F           0.862
COCC(=O)CCF             1.788
C=C[C@@H](O)[C@H](O)CF  1.836
COC/C=C/[C@@H](O)F      2.072
COOC/C=C/CF             4.770